## Enthalpies of isomers of C5H8O4S2 (calculated, gas phase, 298.15 K, from a machine-learned potential, ±0.9 kJ/mol)

isomer	relative enthalpy (kJ/mol)
CS(=O)(=O)COC(=O)/C=C\S	0
CS(=O)(=O)COC(=O)/C=C/S	5